Calculated conformers (isolated molecules, atoms numbered as in the SMILES, hydrogens last, ±0.4 kJ/mol)

CP(C)[C@@H](O)/C=C\C(=O)[C@@H]1CO1:

conformer: shape, ΔE (kJ/mol)
1: C1-P2-C4-O5 -52°; P2-C4-O5-H20 83°; P2-C4-C6-C7 -107°; C6-C7-C8-O9 11°; C7-C8-C10-C11 49°; hydrogen bond O5-H···O9 1.74 Å, 0.00
2: C1-P2-C4-O5 68°; P2-C4-O5-H20 70°; P2-C4-C6-C7 -87°; C6-C7-C8-O9 0°; C7-C8-C10-C11 50°; hydrogen bond O5-H···O9 1.76 Å, 6.80
3: C1-P2-C4-O5 -74°; P2-C4-O5-H20 -52°; P2-C4-C6-C7 94°; C6-C7-C8-O9 -5°; C7-C8-C10-C11 51°, 7.25
4: C1-P2-C4-O5 54°; P2-C4-O5-H20 -165°; P2-C4-C6-C7 167°; C6-C7-C8-O9 19°; C7-C8-C10-C11 46°; hydrogen bond O5-H···O9 1.94 Å, 8.42
5: C1-P2-C4-O5 81°; P2-C4-O5-H20 39°; P2-C4-C6-C7 103°; C6-C7-C8-O9 -16°; C7-C8-C10-C11 -142°, 18.96

CP(C)[C@@H](O)/C=C\C(=O)[C@H]1CO1:

1: C1-P2-C4-O5 -75°; P2-C4-O5-H20 -49°; P2-C4-C6-C7 97°; C6-C7-C8-O9 -15°; C7-C8-C10-C11 -47°, 0.00
2: C1-P2-C4-O5 167°; P2-C4-O5-H20 72°; P2-C4-C6-C7 -85°; C6-C7-C8-O9 -6°; C7-C8-C10-C11 -49°; hydrogen bond O5-H···O9 1.75 Å, 0.74
3: C1-P2-C4-O5 -73°; P2-C4-O5-H20 -52°; P2-C4-C6-C7 94°; C6-C7-C8-O9 -9°; C7-C8-C10-C11 139°, 9.63
4: C1-P2-C4-O5 -75°; P2-C4-O5-H20 81°; P2-C4-C6-C7 -98°; C6-C7-C8-O9 7°; C7-C8-C10-C11 -135°; hydrogen bond O5-H···O9 1.76 Å, 17.62

CP(C)[C@@H](O)/C=C\C(=O)CC#N:

1: C1-P2-C4-O5 -52°; P2-C4-O5-H20 83°; P2-C4-C6-C7 -107°; C6-C7-C8-O9 9°; C7-C8-C10-C11 39°; hydrogen bond O5-H···O9 1.75 Å, 0.00
2: C1-P2-C4-O5 -53°; P2-C4-O5-H20 158°; P2-C4-C6-C7 -130°; C6-C7-C8-O9 -19°; C7-C8-C10-C11 42°; hydrogen bond O5-H···O9 1.75 Å, 6.93
3: C1-P2-C4-O5 -47°; P2-C4-O5-H20 -165°; P2-C4-C6-C7 169°; C6-C7-C8-O9 15°; C7-C8-C10-C11 38°; hydrogen bond O5-H···O9 1.94 Å, 7.94
4: C1-P2-C4-O5 55°; P2-C4-O5-H20 -165°; P2-C4-C6-C7 168°; C6-C7-C8-O9 15°; C7-C8-C10-C11 -43°; hydrogen bond O5-H···O9 1.96 Å, 7.95
5: C1-P2-C4-O5 55°; P2-C4-O5-H20 -164°; P2-C4-C6-C7 167°; C6-C7-C8-O9 16°; C7-C8-C10-C11 179°; hydrogen bond O5-H···O9 1.97 Å, 10.23

CP(C)[C@@H](O)/C=C\C(=O)CF:

1: C1-P2-C4-O5 49°; P2-C4-O5-H19 83°; P2-C4-C6-C7 -105°; C6-C7-C8-O9 8°; C7-C8-C10-F11 -179°; hydrogen bond O5-H···O9 1.74 Å, 0.00
2: C1-P2-C4-O5 -74°; P2-C4-O5-H19 -50°; P2-C4-C6-C7 96°; C6-C7-C8-O9 -12°; C7-C8-C10-F11 3°, 0.12
3: C1-P2-C4-O5 -54°; P2-C4-O5-H19 160°; P2-C4-C6-C7 -131°; C6-C7-C8-O9 -18°; C7-C8-C10-F11 -6°; hydrogen bond O5-H···O9 1.74 Å, 2.00
4: C1-P2-C4-O5 -47°; P2-C4-O5-H19 -165°; P2-C4-C6-C7 165°; C6-C7-C8-O9 18°; C7-C8-C10-F11 2°; hydrogen bond O5-H···O9 1.96 Å, 3.10
5: C1-P2-C4-O5 -74°; P2-C4-O5-H19 -49°; P2-C4-C6-C7 95°; C6-C7-C8-O9 -11°; C7-C8-C10-F11 179°, 6.13

CP(C)[C@@H](O)/C=C\C(=O)OC(F)(F)F:

1: C1-P2-C4-O5 -75°; P2-C4-O5-H22 -51°; P2-C4-C6-C7 94°; C6-C7-C8-O9 -2°; C7-C8-O10-C11 179°, 0.00
2: C1-P2-C4-O5 -178°; P2-C4-O5-H22 -49°; P2-C4-C6-C7 95°; C6-C7-C8-O9 -5°; C7-C8-O10-C11 180°, 0.00
3: C1-P2-C4-O5 68°; P2-C4-O5-H22 -66°; P2-C4-C6-C7 100°; C6-C7-C8-O9 -5°; C7-C8-O10-C11 179°, 8.00

CP(C)[C@@H](O)/C=C\C(=O)c1ccc(N)cc1:

1: C1-P2-C4-O5 -52°; P2-C4-O5-H24 142°; P2-C4-C6-C7 -119°; C6-C7-C8-O9 -25°; C7-C8-C10-C11 166°; hydrogen bond O5-H···O9 1.71 Å, 0.00
2: C1-P2-C4-O5 54°; P2-C4-O5-H24 -169°; P2-C4-C6-C7 160°; C6-C7-C8-O9 29°; C7-C8-C10-C11 -167°; hydrogen bond O5-H···O9 1.95 Å, 0.19
3: C1-P2-C4-O5 -47°; P2-C4-O5-H24 -169°; P2-C4-C6-C7 160°; C6-C7-C8-O9 29°; C7-C8-C10-C11 12°; hydrogen bond O5-H···O9 1.95 Å, 0.33
4: C1-P2-C4-O5 -175°; P2-C4-O5-H24 -50°; P2-C4-C6-C7 98°; C6-C7-C8-O9 -19°; C7-C8-C10-C11 -13°, 2.66